**Computed conformers of C#CCCC[C@H](Br)C(=O)OC (gas phase, atoms numbered as in the SMILES, hydrogens last, machine-learned potential, ±0.1 kcal/mol)**

conformer	shape	ΔE (kcal/mol)
1	C2-C3-C4-C5 -54°; C3-C4-C5-C6 -52°; C4-C5-C6-Br7 -59°; C5-C6-C8-O9 24°; C6-C8-O10-C11 -177°	0.00
2	C2-C3-C4-C5 53°; C3-C4-C5-C6 55°; C4-C5-C6-Br7 -180°; C5-C6-C8-O9 30°; C6-C8-O10-C11 -177°	0.42
3	C2-C3-C4-C5 64°; C3-C4-C5-C6 -178°; C4-C5-C6-Br7 -178°; C5-C6-C8-O9 -130°; C6-C8-O10-C11 179°	0.91
4	C2-C3-C4-C5 179°; C3-C4-C5-C6 -179°; C4-C5-C6-Br7 -66°; C5-C6-C8-O9 24°; C6-C8-O10-C11 -177°	0.95
5	C2-C3-C4-C5 -178°; C3-C4-C5-C6 -180°; C4-C5-C6-Br7 -178°; C5-C6-C8-O9 -135°; C6-C8-O10-C11 177°	1.15